Calculated conformers of C=C([C@H]1CC[C@@H]1C(=O)Cc1nccnc1N)[N+](=O)[O-] (gas phase, atoms numbered as in the SMILES, hydrogens last, ±0.4 kJ/mol):

conformer	shape	energy above the lowest (kJ/mol)
1	C1-C2-C3-C4 -109°; C5-C6-C7-O8 5°; C6-C7-C9-C10 -84°; C7-C9-C10-N11 102°; N14-C15-N16-H32 -150°; hydrogen bond N16-H···O8 2.12 Å	0.00
2	C1-C2-C3-C4 -114°; C5-C6-C7-O8 -78°; C6-C7-C9-C10 82°; C7-C9-C10-N11 -103°; N14-C15-N16-H32 151°; hydrogen bond N16-H···O8 2.11 Å	0.58
3	C1-C2-C3-C4 15°; C5-C6-C7-O8 -46°; C6-C7-C9-C10 -30°; C7-C9-C10-N11 -88°; N14-C15-N16-H32 -155°	8.60